# Bonds broken and formed, computed (gas phase, 298.15 K, bond dissociation enthalpies in kJ/mol, ±2 kJ/mol)

Cc1cc(N(C)C)ccc1B(O)O + hydrogen chloride (Cl) → Cc1c(B(O)O)ccc(N(C)C)c1Cl + hydrogen ([H][H]): ΔH 76 kJ/mol
  broken: C-H in Cc1cc(N(C)C)ccc1B(O)O 464, Cl-H in hydrogen chloride (Cl) 431
  formed: C-Cl in Cc1c(B(O)O)ccc(N(C)C)c1Cl 384, H-H in hydrogen ([H][H]) 435